Computed conformers (gas phase, atoms numbered as in the SMILES, hydrogens last, ±0.004 eV)

C=C[C@H]1CCN(S)C(=O)C1:

conformer: shape | ΔE (eV)
1: C1-C2-C3-C4 -117°; C5-N6-S7-H19 162° | 0.000
2: C1-C2-C3-C4 121°; C5-N6-S7-H19 -162° | 0.006
3: C1-C2-C3-C4 -122°; C5-N6-S7-H19 -163° | 0.019
4: C1-C2-C3-C4 -3°; C5-N6-S7-H19 -166° | 0.022
5: C1-C2-C3-C4 112°; C5-N6-S7-H19 168° | 0.040

C=C[C@H]1CCN(c2ccccc2)C(=O)C1:

1: C1-C2-C3-C4 -117°; C5-N6-C7-C8 32° | 0.000
2: C1-C2-C3-C4 122°; C5-N6-C7-C8 146° | 0.006
3: C1-C2-C3-C4 -123°; C5-N6-C7-C8 144° | 0.020
4: C1-C2-C3-C4 -122°; C5-N6-C7-C8 -113° | 0.035

C=CN1CC[C@H](C#N)CC1=O:

1: C1-C2-N3-C4 -1° | 0.000
2: C1-C2-N3-C4 1° | 0.003
3: C1-C2-N3-C4 -175° | 0.175
4: C1-C2-N3-C4 -8° | 0.176
5: C1-C2-N3-C4 178° | 0.236

C=CN1CC[C@H](C(=O)O)CC1=O:

1: C1-C2-N3-C4 -2°; C5-C6-C7-O8 -7°; C6-C7-O9-H21 179° | 0.000
2: C1-C2-N3-C4 -1°; C5-C6-C7-O8 121°; C6-C7-O9-H21 -180° | 0.036

C=CN1CC[C@H](C(=O)OC)CC1=O:

1: C1-C2-N3-C4 -1°; C5-C6-C7-O8 -11°; C6-C7-O9-C10 178° | 0.000
2: C1-C2-N3-C4 -1°; C5-C6-C7-O8 -95°; C6-C7-O9-C10 -177° | 0.003
3: C1-C2-N3-C4 1°; C5-C6-C7-O8 17°; C6-C7-O9-C10 -178° | 0.014
4: C1-C2-N3-C4 1°; C5-C6-C7-O8 -112°; C6-C7-O9-C10 -179° | 0.016
5: C1-C2-N3-C4 -1°; C5-C6-C7-O8 124°; C6-C7-O9-C10 -179° | 0.036

C=CN1CC[C@H](C(F)(F)F)CC1=O:

1: C1-C2-N3-C4 -1°; C5-C6-C7-F8 -179° | 0.000
2: C1-C2-N3-C4 0°; C5-C6-C7-F8 170° | 0.057
3: C1-C2-N3-C4 6°; C5-C6-C7-F8 62° | 0.107
4: C1-C2-N3-C4 -7°; C5-C6-C7-F8 54° | 0.144
5: C1-C2-N3-C4 179°; C5-C6-C7-F8 61° | 0.215